**Deprotonation enthalpies, calculated (gas phase, 298.15 K, ±2 kJ/mol)**

**O=C(CCO)c1cccc(CO)c1**

ion formed: atom; deprotonation enthalpy (kJ/mol)
O=C([CH-]CO)c1cccc(CO)c1: C; 1464.4
O=C(CCO)c1cccc(C[O-])c1: O; 1505.7
O=C(CC[O-])c1cccc(CO)c1: O; 1519.2

**C#CC1CC(C2CC2)CCC1=O**

C#C[C-]1CC(C2CC2)CCC1=O: C; 1466.5
C#CC1CC(C2CC2)C[CH-]C1=O: C; 1514.7
[C-]#CC1CC(C2CC2)CCC1=O: C; 1543.4